# Computed heats of reaction (gas phase, 298.15 K, machine-learned potential, ±3 kJ/mol)

reaction: ΔH (kJ/mol); Gibbs energy of reaction (kJ/mol)
- Cc1cc(C=O)no1 + water, O -> Cc1cc(C(O)O)no1: -22.2; 24.2
- Cc1cc(C=O)no1 + hydrogen peroxide, OO -> Cc1cc(C(=O)O)no1 + water, O: -358.3; -352.2
- Cc1cc(C=O)no1 + methylamine, CN -> CN=Cc1cc(C)on1 + water, O: -30.7; -25.2
- C=C(C)CC(F)CCO + bromine, BrBr -> CC(Br)(CBr)CC(F)CCO: -115.6; -65.7
- C=C(C)CC(F)CCO + hydrogen chloride, Cl -> CC(C)(Cl)CC(F)CCO: -70.2; -22.5
- C=C(C)CC(F)CCO + hydrogen bromide, Br -> CC(CBr)CC(F)CCO: -61.9; -18.6
- C=C(C)CC(F)CCO + methane, C -> C=C(C)CCF + 1-propanol, CCCO: 33.7; 21.2
- COCCC(=N)OC + hydrogen, [H][H] -> COCCC(N)OC: -55.8; -21.0
- COCCC(=N)OC + chlorine, ClCl -> COC(=N)CCOCCl + hydrogen chloride, Cl: -131.5; -130.5
- COCCC(=N)OC + methane, C -> CCC(=N)OC + dimethyl ether, COC: 25.0; 16.7
- COCCC(=N)OC + chlorine, ClCl -> COCC(Cl)C(=N)OC + hydrogen chloride, Cl: -113.6; -111.7
- c1nsc2c1CCCC2 + chlorine, ClCl -> Clc1nsc2c1CCCC2 + hydrogen chloride, Cl: -127.8; -125.8
- c1nsc2c1CCCC2 + chlorine, ClCl -> ClC1CCCc2cnsc21 + hydrogen chloride, Cl: -123.1; -120.7
- c1nsc2c1CCCC2 + chlorine, ClCl -> ClC1CCc2cnsc2C1 + hydrogen chloride, Cl: -129.4; -127.2
- c1nsc2c1CCCC2 + nitric acid, O[N+](=O)[O-] -> O=[N+]([O-])c1nsc2c1CCCC2 + water, O: -113.1; -107.1
- C#CCC1CC1CN + chlorine, ClCl -> C#CCC1C(Cl)C1CN + hydrogen chloride, Cl: -116.3; -113.4
- C#CCC1CC1CN + methane, C -> propyne, C#CC + CC1CC1CN: 10.2; 5.7
- C#CCC1CC1CN + hydrogen, [H][H] -> C#CCCCCCN: -141.1; -109.3
- C#CCC1CC1CN + hydrogen, [H][H] -> C#CCCC(C)CN: -147.0; -112.7
- CCCSCBr + chlorine, ClCl -> CCC(Cl)SCBr + hydrogen chloride, Cl: -125.7; -121.9
- CCCSCBr + hydrogen peroxide, OO -> CCCS(=O)CBr + water, O: -209.9; -205.1
- CCCSCBr + chlorine, ClCl -> CC(Cl)CSCBr + hydrogen chloride, Cl: -129.0; -124.7
- CCCSCBr + hydrogen chloride, Cl -> CCCSCCl + hydrogen bromide, Br: 10.7; 10.3
- NC1NCCO1 + chlorine, ClCl -> NC1(Cl)NCCO1 + hydrogen chloride, Cl: -154.6; -153.3
- NC1NCCO1 + chlorine, ClCl -> NC1NC(Cl)CO1 + hydrogen chloride, Cl: -147.8; -146.1
- C=CCCOCS(C)=O + water, O -> CC(O)CCOCS(C)=O: -60.1; -8.4
- C=CCCOCS(C)=O + hydrogen bromide, Br -> CC(Br)CCOCS(C)=O: -75.3; -29.5
- C=CCCOCS(C)=O + bromine, BrBr -> CS(=O)COCCC(Br)CBr: -124.9; -73.1
- C=CCCOCS(C)=O + hydrogen chloride, Cl -> CS(=O)COCCCCCl: -65.8; -18.7